Enthalpies of isomers of C12H17NO, calculated (gas phase, 298.15 K, ±0.2 kcal/mol)

isomer: ΔH relative to the lowest isomer listed (kcal/mol)
C/N=C(\CCCO)Cc1ccccc1: 1.5
C/N=C(/CCCO)Cc1ccccc1: 0.0